# Calculated reaction energies (gas phase, 298.15 K, ±3 kJ/mol)

reaction                                                                      type                                        ΔH (kJ/mol)  Gibbs energy of reaction (kJ/mol)
CC(C)CC(=O)CC1CC1 + CN (methylamine) = CN=C(CC(C)C)CC1CC1 + O (water)         imine formation with methylamine            3            9
CC(C)CC(=O)CCN + CO (methanol) = COC(O)(CCN)CC(C)C                            addition of methanol to the carbonyl group  -25          33
CC(C)CC(=O)CN + ClCl (chlorine) = CC(C)CC(=O)C(N)Cl + Cl (hydrogen chloride)  chlorination of a saturated carbon          -141         -135
CC(C)CC(=O)COO + CN (methylamine) = CN=C(COO)CC(C)C + O (water)               imine formation with methylamine            -6           1